Reaction enthalpies from bond strengths, calculated (isolated molecules, 298.15 K, bond dissociation enthalpies in kcal/mol, machine-learned potential, ±0.5 kcal/mol)

COc1nc([N+](=O)[O-])c[nH]1 + N → N[N+](=O)[O-] + COc1ncc[nH]1
Broken: N-C in COc1nc([N+](=O)[O-])c[nH]1 77.3, N-H in N 107.2
Formed: N-N in N[N+](=O)[O-] 51.5, C-H in COc1ncc[nH]1 117.9
ΔH = 184.5 - 169.4 = 15.1 kcal/mol